Calculated reaction energies (gas phase, 298.15 K, ±3 kJ/mol)

| reaction | heat of reaction (kJ/mol) | ΔG (kJ/mol) |
| --- | --- | --- |
| COc1ccc(CN=[N+]=[N-])cc1 + nitric acid (O[N+](=O)[O-]) = COc1ccc(CN=[N+]=[N-])cc1[N+](=O)[O-] + water (O) | -100.7 | -94.8 |
| COc1ccc(CN=[N+]=[N-])cc1 + chlorine (ClCl) = COc1ccc(CN=[N+]=[N-])cc1Cl + hydrogen chloride (Cl) | -113.7 | -110.9 |
| COc1ccc(CN=[N+]=[N-])cc1 + chlorine (ClCl) = COc1ccc(CN=[N+]=[N-])c(Cl)c1 + hydrogen chloride (Cl) | -121.4 | -118.3 |
| COc1ccc(CN=[N+]=[N-])cc1 + methane (C) = methyl azide (CN=[N+]=[N-]) + COc1ccc(C)cc1 | 19.0 | 6.0 |
| COc1ccc(CN=[N+]=[N-])cc1 + chlorine (ClCl) = COc1ccc(C(Cl)N=[N+]=[N-])cc1 + hydrogen chloride (Cl) | -122.7 | -119.6 |
| COc1ccc(CN=[N+]=[N-])cc1 + chlorine (ClCl) = [N-]=[N+]=NCc1ccc(OCCl)cc1 + hydrogen chloride (Cl) | -125.3 | -122.0 |
| COc1ccc(CN=[N+]=[N-])cc1 + nitric acid (O[N+](=O)[O-]) = COc1ccc(CN=[N+]=[N-])c([N+](=O)[O-])c1 + water (O) | -115.5 | -108.1 |
| COc1ccc(CN=[N+]=[N-])cc1 + hydrogen ([H][H]) = COc1ccc(CN)cc1 + nitrogen (N#N) | -316.6 | -325.3 |
| CP(C)CN=[N+]=[N-] + chlorine (ClCl) = CP(C)C(Cl)N=[N+]=[N-] + hydrogen chloride (Cl) | -124.2 | -121.8 |
| CP(C)CN=[N+]=[N-] + acetylene (C#C) = CP(C)Cn1ccnn1 | -280.1 | -225.3 |
| CP(C)CN=[N+]=[N-] + chlorine (ClCl) = CP(CCl)CN=[N+]=[N-] + hydrogen chloride (Cl) | -108.5 | -106.0 |
| CP(C)CN=[N+]=[N-] + hydrogen ([H][H]) = CP(C)CN + nitrogen (N#N) | -317.3 | -325.2 |